Tautomeric equilibria, computed (gas phase, 298.15 K, ±0.5 kcal/mol):

| tautomer A | tautomer B | ΔH (A to B) (kcal/mol) | ΔG (A to B) (kcal/mol) |
| --- | --- | --- | --- |
| CCCOC(=Cc1ncns1)c1nc(S)sc1O | CCCOC(Cc1ncns1)=C1NC(=S)SC1=O | -11.9 | -12.0 |
| CCCOC(=Cc1ncns1)c1nc(S)sc1O | CCCOC(C=C1N=CNS1)=C1N=C(S)SC1=O | 10.8 | 10.1 |
| CCCOC(=Cc1ncns1)c1nc(S)sc1O | CCCOC(C=C1N=CNS1)=C1NC(=S)SC1=O | 6.2 | 6.0 |
| CCCOC(=Cc1ncns1)c1nc(S)sc1O | CCCOC(=Cc1ncns1)c1[nH]c(=S)sc1O | -2.9 | -2.3 |
| O=C(NC(O)F)c1ccccc1 | OC(=NC(O)F)c1ccccc1 | 11.2 | 11.1 |
| CC(=O)c1cc(C=O)nc(C)n1 | C=C1N=C(C=O)C=C(C(C)=O)N1 | 19.7 | 20.3 |
| CC(=O)c1cc(C=O)nc(C)n1 | C=C1N=C(C(C)=O)C=C(C=O)N1 | 19.6 | 20.2 |
| CC(=O)c1cc(C=O)nc(C)n1 | C=C(O)c1cc(C=O)nc(C)n1 | 6.5 | 7.3 |
| CC(=O)c1cc(C=O)nc(C)n1 | C=C1N=C(C(=C)O)C=C(C=O)N1 | 26.2 | 27.7 |
| CC(=O)c1c(C)cccc1S | C=C1CC=CC(=S)C1C(C)=O | 27.7 | 28.5 |
| CC(=O)c1c(C)cccc1S | CC1=CC=CC(=S)C1=C(C)O | 10.4 | 12.4 |
| CC(=O)c1c(C)cccc1S | C=C1C=CC=C(S)C1C(C)=O | 25.7 | 26.2 |
| CC(=O)c1c(C)cccc1S | C=C(O)C1C(=C)C=CCC1=S | 40.9 | 42.1 |
| C=CCNC=CNC(C)=O | C=CCNC=CN=C(C)O | 12.4 | 12.3 |
| C=CCNC=CNC(C)=O | C=CCNC=CNC(=C)O | 25.9 | 25.4 |
| CC(=O)Oc1cc(Cc2ccccc2)[nH]n1 | C=C(O)Oc1cc(Cc2ccccc2)n[nH]1 | 27.9 | 28.5 |
| CC(=O)Oc1cc(Cc2ccccc2)[nH]n1 | C=C(O)Oc1cc(Cc2ccccc2)[nH]n1 | 22.7 | 23.6 |
| CC(=O)Oc1cc(Cc2ccccc2)[nH]n1 | CC(=O)Oc1cc(Cc2ccccc2)n[nH]1 | 0.8 | 0.9 |